Conformers, computed (isolated molecules, atoms numbered as in the SMILES, hydrogens last, from a machine-learned potential, ±0.4 kJ/mol):

**CN(C)c1ccnc(Cc2ccccc2)c1**

| conformer | shape | relative energy (kJ/mol) |
| --- | --- | --- |
| 1 | C1-N2-C4-C5 166°; N7-C8-C9-C10 -88°; C8-C9-C10-C11 -111° | 0.0 |
| 2 | C1-N2-C4-C5 167°; N7-C8-C9-C10 -85°; C8-C9-C10-C11 -114° | 0.1 |
| 3 | C1-N2-C4-C5 166°; N7-C8-C9-C10 -120°; C8-C9-C10-C11 -115° | 0.5 |
| 4 | C1-N2-C4-C5 13°; N7-C8-C9-C10 82°; C8-C9-C10-C11 -71° | 0.5 |
| 5 | C1-N2-C4-C5 -168°; N7-C8-C9-C10 -116°; C8-C9-C10-C11 -117° | 0.7 |

**CCO[SiH2]CF**

| conformer | shape | relative energy (kJ/mol) |
| --- | --- | --- |
| 1 | C1-C2-O3-Si4 172°; C2-O3-Si4-C5 70°; O3-Si4-C5-F6 -64° | 0.0 |
| 2 | C1-C2-O3-Si4 -180°; C2-O3-Si4-C5 -180°; O3-Si4-C5-F6 180° | 1.8 |
| 3 | C1-C2-O3-Si4 105°; C2-O3-Si4-C5 82°; O3-Si4-C5-F6 -177° | 4.9 |